Relaxed molecules: calculated positions (Å); atoms in the order of the SMILES, hydrogens last

atom  x (Å)   y (Å)   z (Å)
C1    0.363   -1.359  -2.638
C2    -0.093  -2.060  -1.598
O3    -0.111  -1.710  -0.290
C4    0.406   -0.412  0.042
C5    -0.030  -0.120  1.446
C6    -1.091  0.622   1.785
C7    -2.068  1.247   0.878
C8    -2.586  0.598   -0.172
C9    -2.478  2.648   1.232
C10   1.914   -0.369  -0.063
C11   2.518   0.744   -0.478
C12   2.658   -1.592  0.372
H13   0.821   -0.389  -2.548
H14   0.277   -1.798  -3.620
H15   -0.528  -3.042  -1.722
H16   -0.036  0.323   -0.636
H17   0.596   -0.520  2.235
H18   -1.244  0.822   2.842
H19   -3.310  1.080   -0.815
H20   -2.316  -0.426  -0.391
H21   -1.622  3.322   1.197
H22   -2.874  2.685   2.249
H23   -3.241  3.018   0.552
H24   1.948   1.607   -0.799
H25   3.597   0.822   -0.501
H26   3.731   -1.411  0.370
H27   2.355   -1.904  1.372
H28   2.441   -2.425  -0.298

Bonds of each atom but hydrogen, with their lengths:
C1: C2 1.335, H13 1.076, H14 1.079
C2: C1 1.335, O3 1.354, H15 1.081
O3: C2 1.354, C4 1.436
C4: O3 1.436, C5 1.499, C10 1.512, H16 1.093
C5: C4 1.499, C6 1.338, H17 1.084
C6: C5 1.338, C7 1.472, H18 1.087
C7: C6 1.472, C8 1.339, C9 1.502
C8: C7 1.339, H19 1.082, H20 1.081
C9: C7 1.502, H21 1.090, H22 1.092, H23 1.087
C10: C4 1.512, C11 1.333, C12 1.496
C11: C10 1.333, H24 1.083, H25 1.082
C12: C10 1.496, H26 1.088, H27 1.090, H28 1.091

Double bonds: C1=C2, C5=C6, C7=C8, C10=C11

C4 [C@@H]: H16, C5, C10 clockwise seen from O3
C5=C6 Z: C4 and C7 on the same side

SMILES: C=CO[C@@H](/C=C\C(=C)C)C(=C)C

---

atom  x (Å)   y (Å)   z (Å)
C1    3.977   -0.302  -1.396
C2    2.807   -0.545  -0.558
C3    1.840   -0.737  0.137
C4    0.667   -0.999  0.957
C5    0.643   -2.402  1.564
O6    -0.737  -2.657  1.856
C7    -1.536  -1.884  1.075
O8    -2.727  -1.952  1.117
C9    -0.669  -0.990  0.197
C10   -1.228  0.370   -0.093
C11   -0.969  0.971   -1.323
C12   -1.422  2.260   -1.590
C13   -2.142  2.956   -0.628
C14   -2.407  2.361   0.601
C15   -1.952  1.075   0.867
H16   4.158   -1.145  -2.059
H17   4.863   -0.151  -0.784
H18   3.829   0.587   -2.007
H19   0.604   -0.262  1.762
H20   1.001   -3.141  0.846
H21   1.204   -2.487  2.490
H22   -0.527  -1.535  -0.742
H23   -0.406  0.430   -2.072
H24   -1.216  2.713   -2.550
H25   -2.500  3.955   -0.835
H26   -2.973  2.894   1.351
H27   -2.182  0.613   1.819

Bonds of each atom but hydrogen, with their lengths:
C1: C2 1.460, H16 1.088, H17 1.087, H18 1.089
C2: C1 1.460, C3 1.206
C3: C2 1.206, C4 1.455
C4: C3 1.455, C5 1.529, C9 1.537, H19 1.093
C5: C4 1.529, O6 1.433, H20 1.091, H21 1.086
O6: C5 1.433, C7 1.359
C7: O6 1.359, O8 1.194, C9 1.524
O8: C7 1.194
C9: C4 1.537, C7 1.524, C10 1.499, H22 1.095
C10: C9 1.499, C11 1.393, C15 1.394
C11: C10 1.393, C12 1.392, H23 1.082
C12: C11 1.392, C13 1.389, H24 1.081
C13: C12 1.389, C14 1.391, H25 1.081
C14: C13 1.391, C15 1.390, H26 1.080
C15: C10 1.394, C14 1.390, H27 1.083

Double bond: C7=O8
Triple bond: C2#C3
Aromatic bonds: C10:C11, C10:C15, C11:C12, C12:C13, C13:C14, C14:C15

SMILES: CC#C[C@@H]1COC(=O)[C@H]1c1ccccc1